Conformers of C[Si](C)(C)c1cccc(/C=C/OC(F)(F)F)c1, computed (gas phase, atoms numbered as in the SMILES, hydrogens last, ±0.004 eV)

conformer: shape, ΔE (eV)
- 1: C1-Si2-C5-C6 -180°; C8-C9-C10-C11 159°; C10-C11-O12-C13 166°; C11-O12-C13-F14 60°, 0.000
- 2: C1-Si2-C5-C6 -121°; C8-C9-C10-C11 -19°; C10-C11-O12-C13 167°; C11-O12-C13-F14 -59°, 0.002
- 3: C1-Si2-C5-C6 175°; C8-C9-C10-C11 -19°; C10-C11-O12-C13 168°; C11-O12-C13-F14 60°, 0.002
- 4: C1-Si2-C5-C6 -178°; C8-C9-C10-C11 -156°; C10-C11-O12-C13 4°; C11-O12-C13-F14 -63°, 0.062
- 5: C1-Si2-C5-C6 -115°; C8-C9-C10-C11 -152°; C10-C11-O12-C13 3°; C11-O12-C13-F14 179°, 0.064